Computed isomers (gas phase, 298.15 K)

C15H25NO4 (±0.04 eV)

isomer: relative enthalpy (eV)
- CC[C@H]1C[C@@H](NC(=O)[C@H]2CCCCCO2)C[C@H]1C(=O)O: 0.000
- CCOC1(C(=O)N[C@H]2CCC[C@H]2C(=O)OC)CCCC1: 0.327
- C1COC[C@H](O[C@]23C[C@H]4NCOC[C@H]4[C@H]2CCCO3)C1: 1.999

C6H15NO2 (±0.018 eV)

- CC(C)C(O)(O)CCN: 0.000
- CC(C)CC(O)(O)CN: 0.034
- COCCC[N+](C)(C)[O-]: 3.442

C15H30N4OS (±0.013 eV)

- CN(C)[C@H](C=O)[C@@H]1CC[C@H]2S[C@H](C(C)(C)N(C)C)N[C@@H]2N1: 0.000
- CN(C)[C@H](C=O)[C@H]1CC[C@H]2S[C@H](C(C)(C)N(C)C)N[C@H]2N1: 0.141
- CN(C)[C@H](C=O)[C@@H]1CC[C@H]2S[C@@H](C(C)(C)N(C)C)N[C@@H]2N1: 0.165
- CN(C)[C@H](C=O)[C@H]1CC[C@H]2S[C@H](C(C)(C)N(C)C)N[C@@H]2N1: 0.237

C9H10FNO (±0.01 eV)

- NC[C@H]1O[C@@H]1c1ccc(F)cc1: 0.000
- NC[C@H]1O[C@H]1c1ccc(F)cc1: 0.060

C16H18N6O2 (±0.015 eV)

- C#C[C@H](O)C[C@]1(/N=N/c2ccccc2)CNN(C(=O)NN)[C@@H]1C#C: 0.000
- C#C[C@H](O)C[C@@]1(/N=N/c2ccccc2)CNN(C(=O)NN)[C@@H]1C#C: 0.102

C5H9NS (±0.007 eV)

- C1N[C@H]2CSC[C@@H]12: 0.000
- C1N[C@H]2CSC[C@H]12: 0.795

C2H7NOS (±0.011 eV)

- N[C@H](O)CS: 0.000
- NC[C@H](O)S: 0.194
- NCSCO: 0.369
- NCOCS: 0.553
- C[S@](=O)CN: 0.867

C4H6N2 (±0.007 eV)

- N#C[C@H]1C[C@@H]1N: 0.000
- N#C[C@H]1C[C@H]1N: 0.042